Tautomers (computed, gas phase, 298.15 K, from a machine-learned potential, ±0.5 kcal/mol)

tautomer A,tautomer B,ΔH (A to B) (kcal/mol),ΔG (A to B) (kcal/mol)
C=C(O)OCNCOC(C)=O,CC(=O)OCNCOC(C)=O,-27.5,-27.9
C=C(O)OCNCOC(=C)O,CC(=O)OCNCOC(C)=O,-54.3,-56.0
C=C(O)OCNCS(C)(=O)=O,CC(=O)OCNCS(C)(=O)=O,-27.1,-28.4
C=C(O)OCNC[N+](=O)[O-],CC(=O)OCNC[N+](=O)[O-],-27.6,-27.9
C=C(O)OCNC=[N+]([O-])O,CC(=O)OCNC[N+](=O)[O-],-38.5,-39.1
CC(=O)OCNC=[N+]([O-])O,CC(=O)OCNC[N+](=O)[O-],-11.2,-11.2
C=C(O)OCNCc1ccccc1,CC(=O)OCNCc1ccccc1,-27.3,-27.3